Calculated enthalpies of homolysis (gas phase, 298.15 K, some bonds left out, from a machine-learned potential, ±0.4 kcal/mol)

C=C(O)C[SiH3]

bond  radicals formed         enthalpy of homolysis (kcal/mol)
C-H   [CH]=C(O)C[SiH3] + [H]  113.5
C-O   C=[C]C[SiH3] + [OH]     108.5
C-C   C=[C]O + [CH2][SiH3]    99.9
Si-H  C=C(O)C[SiH2] + [H]     92.6
C-H   C=C(O)[CH][SiH3] + [H]  87.6
O-H   C=C([O])C[SiH3] + [H]   84.0
C-Si  [CH2]C(=C)O + [SiH3]    74.7

CCC(C)OC(C)=O

bond  radicals formed           enthalpy of homolysis (kcal/mol)
C-H   [CH2]C(CC)OC(C)=O + [H]   102.9
C-H   [CH2]CC(C)OC(C)=O + [H]   101.7
C-O   CCC(C)[O] + C[C]=O        101.2
C-H   C[CH]C(C)OC(C)=O + [H]    99.9
C-H   CC[C](C)OC(C)=O + [H]     99.6
C-H   [CH2]C(=O)OC(C)CC + [H]   98.5
C-C   CCC(C)O[C]=O + [CH3]      93.5
C-C   [CH3] + [CH2]C(C)OC(C)=O  90.9
C-O   C[CH]CC + CC([O])=O       90.6
C-C   CC[CH]OC(C)=O + [CH3]     90.2
C-C   [CH2]C + C[CH]OC(C)=O     88.7

O=NCCS

bond  radicals formed    enthalpy of homolysis (kcal/mol)
C-H   O=NC[CH]S + [H]    92.2
S-H   O=NCC[S] + [H]     87.1
C-S   [CH2]CN=O + [SH]   72.7
C-H   O=N[CH]CS + [H]    69.0
C-C   [CH2]N=O + [CH2]S  53.3
C-N   [N]=O + [CH2]CS    38.4

O=C(O)CC1C=CC1

bond  radicals formed           enthalpy of homolysis (kcal/mol)
C-H   O=C(O)CC1C=[C]C1 + [H]    111.6
C-H   O=C(O)CC1[C]=CC1 + [H]    111.6
O-H   [O]C(=O)CC1C=CC1 + [H]    109.8
C-O   O=[C]CC1C=CC1 + [OH]      109.3
C-H   O=C(O)[CH]C1C=CC1 + [H]   93.7
C-C   O=[C]O + [CH2]C1C=CC1     92.6
C-H   O=C(O)CC1[CH]C=C1 + [H]   91.0
C-H   O=C(O)C[C]1C=CC1 + [H]    90.8
C-C   [CH2]C(=O)O + [CH]1C=CC1  77.6

CC(=O)C(NN)C(=O)O

bond  radicals formed              enthalpy of homolysis (kcal/mol)
C-O   CC(=O)C([C]=O)NN + [OH]      110.0
C-H   [CH2]C(=O)C(NN)C(=O)O + [H]  94.0
C-C   [CH3] + NNC([C]=O)C(=O)O     86.6
N-H   CC(=O)C([N]N)C(=O)O + [H]    82.2
N-H   CC(=O)C(N[NH])C(=O)O + [H]   81.9
C-H   CC(=O)[C](NN)C(=O)O + [H]    74.5
C-C   CC(=O)[CH]NN + O=[C]O        69.8
N-N   CC(=O)C([NH])C(=O)O + [NH2]  65.4
C-C   C[C]=O + NN[CH]C(=O)O        64.5
C-N   CC(=O)[CH]C(=O)O + [NH]N     59.3

CC(=O)CCCl

bond  radicals formed        enthalpy of homolysis (kcal/mol)
C-H   CC(=O)C[CH]Cl + [H]    98.3
C-H   [CH2]C(=O)CCCl + [H]   96.4
C-H   CC(=O)[CH]CCl + [H]    93.2
C-C   [CH3] + O=[C]CCCl      85.3
C-Cl  [CH2]CC(C)=O + [Cl]    84.4
C-C   C[C]=O + [CH2]CCl      83.1
C-C   [CH2]C(C)=O + [CH2]Cl  82.9